Bond lengths and angles, calculated (gas phase, atoms numbered as in the SMILES, hydrogens last)

**C=C(C)/C=C\N(C)CC(C)=O**

bond: length (Å)
- C1=C2: 1.341
- C2-C3: 1.503
- C2-C4: 1.466
- C4=C5: 1.350
- C5-N6: 1.385
- N6-C7: 1.456
- N6-C8: 1.437
- C8-C9: 1.527
- C9-C10: 1.505
- C9=O11: 1.209

angle: value (degrees)
- C1-C2-C3: 121.2
- C1-C2-C4: 123.4
- C3-C2-C4: 115.4
- C2-C4-C5: 131.6
- C4-C5-N6: 131.4
- C5-N6-C7: 115.2
- C5-N6-C8: 119.1
- C7-N6-C8: 114.1
- N6-C8-C9: 114.5
- C8-C9-C10: 115.2
- C8-C9-O11: 122.0
- C10-C9-O11: 122.8

**N#C[C@](N)(Cc1ccco1)[N+](=O)[O-]**

bond: length (Å)
- N1#C2: 1.155
- C2-C3: 1.471
- C3-N4: 1.405
- C3-C5: 1.538
- C5-C6: 1.483
- C6:C7: 1.356
- C7:C8: 1.432
- C8:C9: 1.353
- C9:O10: 1.363
- C3-N11: 1.581
- N11=O12: 1.217
- N11-O13: 1.213
- O10:C6: 1.368

angle: value (degrees)
- N1-C2-C3: 178.6
- C2-C3-N4: 110.6
- C2-C3-C5: 110.6
- C2-C3-N11: 104.6
- N4-C3-C5: 112.3
- N4-C3-N11: 113.0
- C5-C3-N11: 105.4
- C3-C5-C6: 112.4
- C5-C6-C7: 132.7
- C5-C6-O10: 117.1
- C7-C6-O10: 110.2
- C6-C7-C8: 106.4
- C7-C8-C9: 106.1
- C8-C9-O10: 110.6

**CC(=O)C/C=C/C=C/[C@H]1CO1**

bond: length (Å)
- C1-C2: 1.506
- C2=O3: 1.210
- C2-C4: 1.522
- C4-C5: 1.499
- C5=C6: 1.340
- C6-C7: 1.451
- C7=C8: 1.340
- C8-C9: 1.477
- C9-C10: 1.469
- C10-O11: 1.428
- O11-C9: 1.425

angle: value (degrees)
- C1-C2-O3: 122.4
- C1-C2-C4: 116.3
- O3-C2-C4: 121.3
- C2-C4-C5: 109.8
- C4-C5-C6: 124.3
- C5-C6-C7: 123.6
- C6-C7-C8: 123.3
- C7-C8-C9: 123.4
- C8-C9-C10: 121.4
- C8-C9-O11: 116.8
- C10-C9-O11: 59.1
- C9-C10-O11: 58.9
- C10-O11-C9: 62.0

**CC(=O)C/C=C/C=C\[C@H]1CO1**

bond: length (Å)
- C1-C2: 1.505
- C2=O3: 1.210
- C2-C4: 1.523
- C4-C5: 1.498
- C5=C6: 1.341
- C6-C7: 1.452
- C7=C8: 1.343
- C8-C9: 1.471
- C9-C10: 1.467
- C10-O11: 1.424
- O11-C9: 1.438

angle: value (degrees)
- C1-C2-O3: 122.5
- C1-C2-C4: 116.4
- O3-C2-C4: 121.1
- C2-C4-C5: 109.4
- C4-C5-C6: 124.3
- C5-C6-C7: 122.7
- C6-C7-C8: 126.4
- C7-C8-C9: 126.0
- C8-C9-C10: 120.4
- C8-C9-O11: 115.2
- C10-C9-O11: 58.7
- C9-C10-O11: 59.7
- C10-O11-C9: 61.6

**CC(=O)C/C=C\C=C/[C@H]1CO1**

bond: length (Å)
- C1-C2: 1.504
- C2=O3: 1.211
- C2-C4: 1.520
- C4-C5: 1.494
- C5=C6: 1.339
- C6-C7: 1.470
- C7=C8: 1.340
- C8-C9: 1.472
- C9-C10: 1.462
- C10-O11: 1.427
- O11-C9: 1.450

angle: value (degrees)
- C1-C2-O3: 122.4
- C1-C2-C4: 115.8
- O3-C2-C4: 121.8
- C2-C4-C5: 113.8
- C4-C5-C6: 126.3
- C5-C6-C7: 126.4
- C6-C7-C8: 126.1
- C7-C8-C9: 124.1
- C8-C9-C10: 121.1
- C8-C9-O11: 115.3
- C10-C9-O11: 58.7
- C9-C10-O11: 60.2
- C10-O11-C9: 61.1

**CC[C@]12NCNC[C@]1(OC)CC[C@](C)(C(=O)O)CN2**

bond: length (Å)
- C1-C2: 1.524
- C2-C3: 1.546
- C3-N4: 1.474
- N4-C5: 1.440
- C5-N6: 1.462
- N6-C7: 1.452
- C7-C8: 1.539
- C8-O9: 1.426
- O9-C10: 1.410
- C8-C11: 1.535
- C11-C12: 1.523
- C12-C13: 1.530
- C13-C14: 1.538
- C13-C15: 1.512
- C15=O16: 1.205
- C15-O17: 1.353
- C13-C18: 1.540
- C18-N19: 1.447
- C8-C3: 1.561
- N19-C3: 1.456

angle: value (degrees)
- C1-C2-C3: 114.2
- C2-C3-N4: 108.2
- C2-C3-C8: 111.1
- C2-C3-N19: 110.7
- N4-C3-C8: 109.4
- N4-C3-N19: 104.3
- C8-C3-N19: 112.8
- C3-N4-C5: 115.1
- N4-C5-N6: 111.7
- C5-N6-C7: 110.1
- N6-C7-C8: 111.0
- C7-C8-O9: 110.7
- C7-C8-C11: 107.1
- C7-C8-C3: 108.8